Conformers of C#C[C@@]12N[C@@H]1C[C@@H](N(C)C)[C@]2(C)OC[C@@H]1CCNc2n[nH]nc21, calculated (gas phase, atoms numbered as in the SMILES, hydrogens last, ±0.004 eV)

{"conformer": "1", "shape": "C6-C7-N8-C9 -175°; C7-C11-O13-C14 -74°; C11-O13-C14-C15 176°; O13-C14-C15-C16 -62°", "relative_energy_ev": 0.000}
{"conformer": "2", "shape": "C6-C7-N8-C9 -54°; C7-C11-O13-C14 -75°; C11-O13-C14-C15 178°; O13-C14-C15-C16 -63°", "relative_energy_ev": 0.003}
{"conformer": "3", "shape": "C6-C7-N8-C9 -171°; C7-C11-O13-C14 180°; C11-O13-C14-C15 154°; O13-C14-C15-C16 -64°", "relative_energy_ev": 0.013}
{"conformer": "4", "shape": "C6-C7-N8-C9 -170°; C7-C11-O13-C14 176°; C11-O13-C14-C15 157°; O13-C14-C15-C16 -63°", "relative_energy_ev": 0.073}
{"conformer": "5", "shape": "C6-C7-N8-C9 -172°; C7-C11-O13-C14 -164°; C11-O13-C14-C15 -164°; O13-C14-C15-C16 -164°", "relative_energy_ev": 0.084}